## Calculated enthalpies of homolysis (isolated molecules, 298.15 K, ±2 kJ/mol)

### CC(C)(C)c1ccncc1C1CC1

| bond | radicals formed | enthalpy of homolysis (kJ/mol) |
| --- | --- | --- |
| C-H | CC(C)(C)c1[c]cncc1C1CC1 + hydrogen atom, [H] | 462 |
| C-H | CC(C)(C)c1ccncc1C1[CH]C1 + hydrogen atom, [H] | 450 |
| C-H | CC(C)(C)c1c[c]ncc1C1CC1 + hydrogen atom, [H] | 450 |
| C-C | CC(C)(C)c1[c]cncc1 + [CH]1CC1 | 443 |
| C-H | CC(C)(C)c1ccn[c]c1C1CC1 + hydrogen atom, [H] | 438 |
| C-H | [CH2]C(C)(C)c1ccncc1C1CC1 + hydrogen atom, [H] | 420 |
| C-H | CC(C)(C)c1ccncc1[C]1CC1 + hydrogen atom, [H] | 398 |
| C-C | tert-butyl radical, C[C](C)C + [c]1ccncc1C1CC1 | 384 |
| C-C | methyl radical, [CH3] + C[C](C)c1ccncc1C1CC1 | 311 |

### C#CC(CCC)CCC(C)=O

| bond | radicals formed | enthalpy of homolysis (kJ/mol) |
| --- | --- | --- |
| C-H | [C]#CC(CCC)CCC(C)=O + hydrogen atom, [H] | 555 |
| C-C | [C]#C + CCC[CH]CCC(C)=O | 521 |
| C-H | C#CC(CC[CH2])CCC(C)=O + hydrogen atom, [H] | 425 |
| C-H | C#CC([CH]CC(C)=O)CCC + hydrogen atom, [H] | 419 |
| C-H | C#CC([CH]CC)CCC(C)=O + hydrogen atom, [H] | 417 |
| C-H | C#CC(C[CH]C)CCC(C)=O + hydrogen atom, [H] | 409 |
| C-H | C#CC(CCC)CCC([CH2])=O + hydrogen atom, [H] | 403 |
| C-H | C#CC(C[CH]C(C)=O)CCC + hydrogen atom, [H] | 385 |
| C-C | C#CC([CH2])CCC(C)=O + ethyl radical, [CH2]C | 377 |
| C-C | C#CC(C[CH2])CCC(C)=O + methyl radical, [CH3] | 372 |
| C-H | C#C[C](CCC)CCC(C)=O + hydrogen atom, [H] | 366 |
| C-C | C#CC([CH2])CCC + [CH2]C(C)=O | 359 |
| C-C | C#CC(CCC)CC[C]=O + methyl radical, [CH3] | 356 |
| C-C | C#CC(C[CH2])CCC + acetyl radical, C[C]=O | 352 |
| C-C | C#C[CH]CCC + [CH2]CC(C)=O | 330 |
| C-C | C#C[CH]CCC(C)=O + [CH2]CC | 327 |

### CC(=O)Nc1ccc(C#N)nc1

| bond | radicals formed | enthalpy of homolysis (kJ/mol) |
| --- | --- | --- |
| C-C | CC(=O)Nc1cc[c]nc1 + [C]#N | 535 |
| C-H | CC(=O)Nc1c[c]c(C#N)nc1 + hydrogen atom, [H] | 479 |
| C-H | CC(=O)Nc1[c]cc(C#N)nc1 + hydrogen atom, [H] | 475 |
| C-N | CC([NH])=O + N#Cc1cc[c]cn1 | 466 |
| C-H | CC(=O)Nc1[c]nc(C#N)cc1 + hydrogen atom, [H] | 446 |
| N-H | CC(=O)[N]c1ccc(C#N)nc1 + hydrogen atom, [H] | 412 |
| C-H | [CH2]C(=O)Nc1ccc(C#N)nc1 + hydrogen atom, [H] | 410 |
| C-C | methyl radical, [CH3] + N#Cc1ccc(N[C]=O)cn1 | 374 |
| C-N | acetyl radical, C[C]=O + N#Cc1ccc([NH])cn1 | 353 |

### Cc1nccc(C=O)n1

| bond | radicals formed | enthalpy of homolysis (kJ/mol) |
| --- | --- | --- |
| C-H | Cc1nc[c]c(C=O)n1 + hydrogen atom, [H] | 488 |
| C-H | Cc1n[c]cc(C=O)n1 + hydrogen atom, [H] | 447 |
| C-C | methyl radical, [CH3] + O=Cc1ccn[c]n1 | 433 |
| C-H | Cc1nccc([C]=O)n1 + hydrogen atom, [H] | 392 |
| C-H | [CH2]c1nccc(C=O)n1 + hydrogen atom, [H] | 387 |
| C-C | Cc1n[c]ccn1 + formyl radical, [CH]=O | 383 |

### CS(=O)(=O)CC(=O)OC(=O)CCC(=O)O

| bond | radicals formed | enthalpy of homolysis (kJ/mol) |
| --- | --- | --- |
| O-H | CS(=O)(=O)CC(=O)OC(=O)CCC([O])=O + hydrogen atom, [H] | 464 |
| C-O | CS(=O)(=O)CC(=O)OC(=O)CC[C]=O + hydroxyl radical, [OH] | 462 |
| C-H | [CH2]S(=O)(=O)CC(=O)OC(=O)CCC(=O)O + hydrogen atom, [H] | 439 |
| C-H | CS(=O)(=O)[CH]C(=O)OC(=O)CCC(=O)O + hydrogen atom, [H] | 426 |
| C-H | CS(=O)(=O)CC(=O)OC(=O)C[CH]C(=O)O + hydrogen atom, [H] | 403 |
| C-C | [CH2]CC(=O)OC(=O)CS(C)(=O)=O + O=[C]O | 397 |
| C-H | CS(=O)(=O)CC(=O)OC(=O)[CH]CC(=O)O + hydrogen atom, [H] | 396 |
| C-O | CS(=O)(=O)CC([O])=O + O=[C]CCC(=O)O | 394 |
| C-C | CS(=O)(=O)CC(=O)O[C]=O + [CH2]CC(=O)O | 393 |
| C-O | CS(=O)(=O)C[C]=O + [O]C(=O)CCC(=O)O | 389 |
| C-C | [CH2]S(C)(=O)=O + O=[C]OC(=O)CCC(=O)O | 379 |
| C-C | [CH2]C(=O)OC(=O)CS(C)(=O)=O + [CH2]C(=O)O | 352 |
| C-S | methyl radical, [CH3] + O=C(O)CCC(=O)OC(=O)C[S](=O)=O | 305 |
| C-S | C[S](=O)=O + [CH2]C(=O)OC(=O)CCC(=O)O | 272 |

### CC(=O)Oc1ccc2ccc(N)cc2n1

| bond | radicals formed | enthalpy of homolysis (kJ/mol) |
| --- | --- | --- |
| C-H | CC(=O)Oc1ccc2ccc(N)[c]c2n1 + hydrogen atom, [H] | 485 |
| C-H | CC(=O)Oc1[c]cc2ccc(N)cc2n1 + hydrogen atom, [H] | 479 |
| C-H | CC(=O)Oc1ccc2c[c]c(N)cc2n1 + hydrogen atom, [H] | 475 |
| C-H | CC(=O)Oc1ccc2[c]cc(N)cc2n1 + hydrogen atom, [H] | 473 |
| C-H | CC(=O)Oc1c[c]c2ccc(N)cc2n1 + hydrogen atom, [H] | 472 |
| C-N | CC(=O)Oc1ccc2cc[c]cc2n1 + amino radical, [NH2] | 440 |
| C-H | [CH2]C(=O)Oc1ccc2ccc(N)cc2n1 + hydrogen atom, [H] | 412 |
| C-O | CC([O])=O + Nc1ccc2cc[c]nc2c1 | 409 |
| C-C | methyl radical, [CH3] + Nc1ccc2ccc(O[C]=O)nc2c1 | 383 |
| N-H | CC(=O)Oc1ccc2ccc([NH])cc2n1 + hydrogen atom, [H] | 382 |
| C-O | acetyl radical, C[C]=O + Nc1ccc2ccc([O])nc2c1 | 335 |

### NCC1(N)CCOCO1

| bond | radicals formed | enthalpy of homolysis (kJ/mol) |
| --- | --- | --- |
| N-H | [NH]C1(CN)CCOCO1 + hydrogen atom, [H] | 434 |
| C-H | NCC1(N)[CH]COCO1 + hydrogen atom, [H] | 428 |
| N-H | [NH]CC1(N)CCOCO1 + hydrogen atom, [H] | 420 |
| C-H | NCC1(N)C[CH]OCO1 + hydrogen atom, [H] | 403 |
| C-H | NCC1(N)CCO[CH]O1 + hydrogen atom, [H] | 401 |
| C-H | N[CH]C1(N)CCOCO1 + hydrogen atom, [H] | 388 |
| C-N | NC[C]1CCOCO1 + amino radical, [NH2] | 373 |
| C-N | amino radical, [NH2] + [CH2]C1(N)CCOCO1 | 368 |
| C-C | [CH2]N + N[C]1CCOCO1 | 332 |

### N=CC=CCO

| bond | radicals formed | enthalpy of homolysis (kJ/mol) |
| --- | --- | --- |
| C-H | N=CC=[C]CO + hydrogen atom, [H] | 450 |
| C-H | N=C[C]=CCO + hydrogen atom, [H] | 449 |
| O-H | N=CC=CC[O] + hydrogen atom, [H] | 442 |
| C-C | [CH]=N + [CH]=CCO | 433 |
| C-C | [CH]=CC=N + [CH2]O | 411 |
| C-H | N=[C]C=CCO + hydrogen atom, [H] | 403 |
| N-H | [N]=CC=CCO + hydrogen atom, [H] | 381 |
| C-O | [CH2]C=CC=N + hydroxyl radical, [OH] | 315 |
| C-H | N=CC=C[CH]O + hydrogen atom, [H] | 279 |